## Calculated acidities of CC(=O)NCOCC=O (gas phase, 298.15 K, from a machine-learned potential, ±2 kJ/mol)

ion formed: atom, deprotonation enthalpy (kJ/mol)
- CC(=O)NCO[CH-]C=O: C, 1446.7
- CC(=O)[N-]COCC=O: N, 1462.1
- [CH2-]C(=O)NCOCC=O: C, 1535.2